Computed bond strengths (gas phase, 298.15 K, ±0.5 kcal/mol)

C=CCCC(=O)ON=C:

| bond | radicals formed | bond dissociation enthalpy (kcal/mol) |
| --- | --- | --- |
| C-C | [CH]=C + [CH2]CC(=O)ON=C | 100.5 |
| C-C | [CH2]C=C + [CH2]C(=O)ON=C | 71.6 |
| C-C | [CH2]CC=C + C=NO[C]=O | 91.8 |
| C-O | C=CCC[C]=O + C=N[O] | 71.9 |
| N-O | C=CCCC([O])=O + C=[N] | 49.7 |
| C-H | [CH]=CCCC(=O)ON=C + [H] | 110.8 |
| C-H | C=[C]CCC(=O)ON=C + [H] | 107.9 |
| C-H | C=C[CH]CC(=O)ON=C + [H] | 85.7 |
| C-H | C=CC[CH]C(=O)ON=C + [H] | 94.6 |
| C-H | [CH]=NOC(=O)CCC=C + [H] | 104.6 |

C=CCCC(=O)ON=CC(C)C:

| bond | radicals formed | bond dissociation enthalpy (kcal/mol) |
| --- | --- | --- |
| C-C | [CH]=C + [CH2]CC(=O)ON=CC(C)C | 100.5 |
| C-C | [CH2]C=C + [CH2]C(=O)ON=CC(C)C | 71.7 |
| C-C | [CH2]CC=C + CC(C)C=NO[C]=O | 91.4 |
| C-O | C=CCC[C]=O + CC(C)C=N[O] | 73.2 |
| N-O | C=CCCC([O])=O + CC(C)C=[N] | 50.8 |
| C-C | [CH]=NOC(=O)CCC=C + C[CH]C | 95.7 |
| C-C | C=CCCC(=O)ON=C[CH]C + [CH3] | 74.8 |
| C-H | [CH]=CCCC(=O)ON=CC(C)C + [H] | 110.9 |
| C-H | C=[C]CCC(=O)ON=CC(C)C + [H] | 107.9 |
| C-H | C=C[CH]CC(=O)ON=CC(C)C + [H] | 85.6 |
| C-H | C=CC[CH]C(=O)ON=CC(C)C + [H] | 94.6 |
| C-H | C=CCCC(=O)ON=[C]C(C)C + [H] | 103.2 |
| C-H | C=CCCC(=O)ON=C[C](C)C + [H] | 82.7 |
| C-H | [CH2]C(C)C=NOC(=O)CCC=C + [H] | 102.2 |

C=CCCC(=O)ON=CC(N)=O:

| bond | radicals formed | bond dissociation enthalpy (kcal/mol) |
| --- | --- | --- |
| C-C | [CH]=C + [CH2]CC(=O)ON=CC(N)=O | 100.6 |
| C-C | [CH2]C=C + [CH2]C(=O)ON=CC(N)=O | 71.6 |
| C-C | [CH2]CC=C + NC(=O)C=NO[C]=O | 93.6 |
| C-O | C=CCC[C]=O + NC(=O)C=N[O] | 72.1 |
| N-O | C=CCCC([O])=O + [N]=CC(N)=O | 51.8 |
| C-C | [CH]=NOC(=O)CCC=C + N[C]=O | 93.9 |
| C-N | C=CCCC(=O)ON=C[C]=O + [NH2] | 104.2 |
| C-H | [CH]=CCCC(=O)ON=CC(N)=O + [H] | 111.1 |
| C-H | C=[C]CCC(=O)ON=CC(N)=O + [H] | 108.3 |
| C-H | C=C[CH]CC(=O)ON=CC(N)=O + [H] | 85.8 |
| C-H | C=CC[CH]C(=O)ON=CC(N)=O + [H] | 94.5 |
| C-H | C=CCCC(=O)ON=[C]C(N)=O + [H] | 108.8 |
| N-H | C=CCCC(=O)ON=CC([NH])=O + [H] | 116.7 |